Calculated bond lengths and angles (isolated molecules, atoms numbered as in the SMILES, hydrogens last)

C=CO[C@@H](S)/C=C\c1ccc(F)cc1

bond	length (Å)
C1=C2	1.334
C2-O3	1.357
O3-C4	1.414
C4-S5	1.831
C4-C6	1.492
C6=C7	1.339
C7-C8	1.471
C8:C9	1.398
C9:C10	1.391
C10:C11	1.382
C11-F12	1.342
C11:C13	1.384
C13:C14	1.388
C14:C8	1.399

angle	value (degrees)
C1-C2-O3	128.4
C2-O3-C4	117.1
O3-C4-S5	112.1
O3-C4-C6	106.5
S5-C4-C6	107.5
C4-C6-C7	126.2
C6-C7-C8	127.7
C7-C8-C9	122.9
C7-C8-C14	118.7
C9-C8-C14	118.5
C8-C9-C10	120.9
C9-C10-C11	118.7
C10-C11-F12	118.9
C10-C11-C13	122.2

C=CO[C@@H]([SiH3])/C=C\C(N)=O

bond	length (Å)
C1=C2	1.335
C2-O3	1.351
O3-C4	1.436
C4-Si5	1.923
C4-C6	1.489
C6=C7	1.339
C7-C8	1.474
C8-N9	1.356
C8=O10	1.226

angle	value (degrees)
C1-C2-O3	128.1
C2-O3-C4	116.1
O3-C4-Si5	112.0
O3-C4-C6	105.3
Si5-C4-C6	112.0
C4-C6-C7	126.8
C6-C7-C8	121.4
C7-C8-N9	115.9
C7-C8-O10	122.4
N9-C8-O10	121.7

C=CO[C@@H]([SiH3])/C=C\CC(C)=O

bond	length (Å)
C1=C2	1.332
C2-O3	1.361
O3-C4	1.432
C4-Si5	1.895
C4-C6	1.499
C6=C7	1.336
C7-C8	1.509
C8-C9	1.519
C9-C10	1.505
C9=O11	1.212

angle	value (degrees)
C1-C2-O3	127.9
C2-O3-C4	116.5
O3-C4-Si5	104.7
O3-C4-C6	110.8
Si5-C4-C6	110.5
C4-C6-C7	126.4
C6-C7-C8	124.5
C7-C8-C9	108.7
C8-C9-C10	116.8
C8-C9-O11	120.9
C10-C9-O11	122.3

C=CO[C@@H]([SiH3])/C=C/OC(F)(F)F

bond	length (Å)
C1=C2	1.332
C2-O3	1.360
O3-C4	1.432
C4-Si5	1.896
C4-C6	1.495
C6=C7	1.326
C7-O8	1.386
O8-C9	1.347
C9-F10	1.334
C9-F11	1.316
C9-F12	1.336

angle	value (degrees)
C1-C2-O3	128.3
C2-O3-C4	117.4
O3-C4-Si5	105.1
O3-C4-C6	111.8
Si5-C4-C6	111.1
C4-C6-C7	122.4
C6-C7-O8	120.0
C7-O8-C9	115.3
O8-C9-F10	112.2
O8-C9-F11	108.1
O8-C9-F12	112.1
F10-C9-F11	108.9
F10-C9-F12	106.8
F11-C9-F12	108.7

C=CO[C@@H]([SiH3])/C=C/S

bond	length (Å)
C1=C2	1.332
C2-O3	1.361
O3-C4	1.427
C4-Si5	1.897
C4-C6	1.498
C6=C7	1.333
C7-S8	1.757

angle	value (degrees)
C1-C2-O3	128.0
C2-O3-C4	117.2
O3-C4-Si5	105.2
O3-C4-C6	113.5
Si5-C4-C6	110.7
C4-C6-C7	124.0
C6-C7-S8	121.9

C=CO[C@@H]([SiH3])/C=C/[Si](C)(C)C

bond	length (Å)
C1=C2	1.333
C2-O3	1.359
O3-C4	1.431
C4-Si5	1.895
C4-C6	1.499
C6=C7	1.340
C7-Si8	1.862
Si8-C9	1.867
Si8-C10	1.868
Si8-C11	1.869

angle	value (degrees)
C1-C2-O3	127.9
C2-O3-C4	116.6
O3-C4-Si5	105.6
O3-C4-C6	112.4
Si5-C4-C6	109.5
C4-C6-C7	125.0
C6-C7-Si8	124.0
C7-Si8-C9	109.2
C7-Si8-C10	109.1
C7-Si8-C11	109.0
C9-Si8-C10	110.1
C9-Si8-C11	110.1
C10-Si8-C11	109.3